Computed reaction enthalpies from bond strengths (isolated molecules, 298.15 K, bond dissociation enthalpies in kcal/mol, from a machine-learned potential, ±0.5 kcal/mol)

OCCCCB(O)O + S (hydrogen sulfide) → OB(O)CCS + CCO (ethanol); broken C-C in OCCCCB(O)O 89.6, S-H in S (hydrogen sulfide) 90.9; formed C-S in OB(O)CCS 75.0, C-H in CCO (ethanol) 101.9; ΔH 180.5 - 176.9 = 3.6 kcal/mol

OCCCCCl + S (hydrogen sulfide) → OCS + CCCCl; broken C-C in OCCCCCl 87.0, S-H in S (hydrogen sulfide) 90.9; formed C-S in OCS 72.8, C-H in CCCCl 101.9; ΔH 177.9 - 174.7 = 3.2 kcal/mol

OCCCc1ccc(F)cc1 + S (hydrogen sulfide) → Fc1ccc(CCCS)cc1 + O (water); broken C-O in OCCCc1ccc(F)cc1 94.9, S-H in S (hydrogen sulfide) 90.9; formed C-S in Fc1ccc(CCCS)cc1 75.5, O-H in O (water) 118.6; ΔH 185.8 - 194.1 = -8.3 kcal/mol

OCCCc1ccncc1 + ClCl (chlorine) → OCCC(Cl)c1ccncc1 + Cl (hydrogen chloride); broken C-H in OCCCc1ccncc1 89.3, Cl-Cl in ClCl (chlorine) 57.8; formed C-Cl in OCCC(Cl)c1ccncc1 73.5, H-Cl in Cl (hydrogen chloride) 103.0; ΔH 147.1 - 176.5 = -29.4 kcal/mol